Conformers, calculated (isolated molecules, atoms numbered as in the SMILES, hydrogens last, machine-learned potential, ±0.1 kcal/mol):

N#Cc1ccc(CC(=O)C(=O)CC(F)F)cc1:

| conformer | shape | energy above the lowest (kcal/mol) |
| --- | --- | --- |
| 1 | C5-C6-C7-C8 79°; C6-C7-C8-O9 -96°; C7-C8-C10-O11 5°; C8-C10-C12-C13 -168°; C10-C12-C13-F14 -173° | 0.00 |
| 2 | C5-C6-C7-C8 97°; C6-C7-C8-O9 101°; C7-C8-C10-O11 -13°; C8-C10-C12-C13 -168°; C10-C12-C13-F14 70° | 0.02 |
| 3 | C5-C6-C7-C8 80°; C6-C7-C8-O9 -102°; C7-C8-C10-O11 21°; C8-C10-C12-C13 56°; C10-C12-C13-F14 168° | 0.18 |
| 4 | C5-C6-C7-C8 99°; C6-C7-C8-O9 94°; C7-C8-C10-O11 -1°; C8-C10-C12-C13 62°; C10-C12-C13-F14 168° | 0.35 |
| 5 | C5-C6-C7-C8 -78°; C6-C7-C8-O9 98°; C7-C8-C10-O11 -6°; C8-C10-C12-C13 66°; C10-C12-C13-F14 52° | 0.36 |

N#Cc1ccc(CC(=O)C(=O)CC2CCC2)cc1:

| conformer | shape | energy above the lowest (kcal/mol) |
| --- | --- | --- |
| 1 | C5-C6-C7-C8 103°; C6-C7-C8-O9 108°; C7-C8-C10-O11 -25°; C8-C10-C12-C13 -70°; C10-C12-C13-C14 -167° | 0.00 |
| 2 | C5-C6-C7-C8 -80°; C6-C7-C8-O9 101°; C7-C8-C10-O11 -12°; C8-C10-C12-C13 -172°; C10-C12-C13-C14 174° | 1.14 |
| 3 | C5-C6-C7-C8 -79°; C6-C7-C8-O9 103°; C7-C8-C10-O11 -17°; C8-C10-C12-C13 -173°; C10-C12-C13-C14 68° | 1.15 |
| 4 | C5-C6-C7-C8 99°; C6-C7-C8-O9 101°; C7-C8-C10-O11 -13°; C8-C10-C12-C13 176°; C10-C12-C13-C14 -70° | 1.21 |

N#Cc1ccc(CC(=O)C(=O)C[N+](=O)[O-])cc1:

| conformer | shape | energy above the lowest (kcal/mol) |
| --- | --- | --- |
| 1 | C5-C6-C7-C8 103°; C6-C7-C8-O9 109°; C7-C8-C10-O11 -24°; C8-C10-C12-N13 -55°; C10-C12-N13-O14 157° | 0.00 |
| 2 | C5-C6-C7-C8 99°; C6-C7-C8-O9 87°; C7-C8-C10-O11 12°; C8-C10-C12-N13 62°; C10-C12-N13-O14 -164° | 0.58 |
| 3 | C5-C6-C7-C8 98°; C6-C7-C8-O9 99°; C7-C8-C10-O11 -9°; C8-C10-C12-N13 179°; C10-C12-N13-O14 90° | 0.62 |
| 4 | C5-C6-C7-C8 95°; C6-C7-C8-O9 97°; C7-C8-C10-O11 -9°; C8-C10-C12-N13 179°; C10-C12-N13-O14 92° | 0.64 |

N#Cc1ccc(CC(=O)C(=O)C[SiH3])cc1:

| conformer | shape | energy above the lowest (kcal/mol) |
| --- | --- | --- |
| 1 | C5-C6-C7-C8 81°; C6-C7-C8-O9 -103°; C7-C8-C10-O11 25°; C8-C10-C12-Si13 86° | 0.00 |
| 2 | C5-C6-C7-C8 98°; C6-C7-C8-O9 98°; C7-C8-C10-O11 -9°; C8-C10-C12-Si13 88° | 0.80 |
| 3 | C5-C6-C7-C8 97°; C6-C7-C8-O9 97°; C7-C8-C10-O11 -6°; C8-C10-C12-Si13 88° | 0.82 |
| 4 | C5-C6-C7-C8 91°; C6-C7-C8-O9 -3°; C7-C8-C10-O11 1°; C8-C10-C12-Si13 86° | 1.75 |